## Conformers, computed (isolated molecules, atoms numbered as in the SMILES, hydrogens last, ±0.1 kcal/mol)

### COCC[C@@](O)(OC)C1CCC1

| conformer | shape | energy above the lowest (kcal/mol) |
| --- | --- | --- |
| 1 | C1-O2-C3-C4 -175°; O2-C3-C4-C5 63°; C3-C4-C5-O6 -69°; C4-C5-O6-H20 40°; C4-C5-O7-C8 -179°; hydrogen bond O6-H···O2 1.90 Å | 0.00 |
| 2 | C1-O2-C3-C4 -178°; O2-C3-C4-C5 179°; C3-C4-C5-O6 180°; C4-C5-O6-H20 51°; C4-C5-O7-C8 177° | 2.79 |
| 3 | C1-O2-C3-C4 174°; O2-C3-C4-C5 -84°; C3-C4-C5-O6 -176°; C4-C5-O6-H20 -172°; C4-C5-O7-C8 -56° | 2.82 |
| 4 | C1-O2-C3-C4 78°; O2-C3-C4-C5 61°; C3-C4-C5-O6 -61°; C4-C5-O6-H20 39°; C4-C5-O7-C8 -140°; hydrogen bond O6-H···O2 1.89 Å | 2.95 |
| 5 | C1-O2-C3-C4 179°; O2-C3-C4-C5 -172°; C3-C4-C5-O6 65°; C4-C5-O6-H20 179°; C4-C5-O7-C8 -54° | 3.77 |

### COCC[C@@](O)(OC)c1ccc(C(F)(F)F)cc1

| conformer | shape | energy above the lowest (kcal/mol) |
| --- | --- | --- |
| 1 | C1-O2-C3-C4 -176°; O2-C3-C4-C5 62°; C3-C4-C5-O6 -65°; C4-C5-O6-H26 38°; C4-C5-O7-C8 -176°; hydrogen bond O6-H···O2 1.86 Å | 0.00 |
| 2 | C1-O2-C3-C4 -73°; O2-C3-C4-C5 -45°; C3-C4-C5-O6 -25°; C4-C5-O6-H26 55°; C4-C5-O7-C8 -176°; hydrogen bond O6-H···O2 1.96 Å | 3.91 |
| 3 | C1-O2-C3-C4 176°; O2-C3-C4-C5 -63°; C3-C4-C5-O6 66°; C4-C5-O6-H26 -29°; C4-C5-O7-C8 -63°; hydrogen bond O6-H···O2 1.88 Å | 4.04 |
| 4 | C1-O2-C3-C4 -178°; O2-C3-C4-C5 -56°; C3-C4-C5-O6 -11°; C4-C5-O6-H26 51°; C4-C5-O7-C8 -178°; hydrogen bond O6-H···O2 1.93 Å | 4.80 |
| 5 | C1-O2-C3-C4 -178°; O2-C3-C4-C5 68°; C3-C4-C5-O6 172°; C4-C5-O6-H26 179°; C4-C5-O7-C8 -50° | 4.95 |